# Geometry, computed (gas phase, Å, at the energy minimum)

## Cc1cc(S[C@H]2CCCC[C@]3([N+](=O)[O-])C[C@@H]23)cnc1Cl, C14H17ClN2O2S

37
C14H17ClN2O2S
C -0.62 0.92 0.49
O 2.41 1.07 1.85
H -2.60 -4.25 1.86
H 1.43 4.66 0.53
H -3.59 -4.46 0.40
H 3.22 2.41 -1.57
N -0.35 -3.79 -2.07
H 1.03 4.06 -1.08
C -0.44 3.56 0.45
C 1.80 2.55 0.16
H -2.18 2.37 0.31
C -2.61 -4.64 0.84
S 1.32 -1.13 0.43
C -1.15 2.28 -0.03
H -1.05 4.42 0.14
C 0.51 0.31 -0.35
C -1.53 -3.98 0.03
C 0.42 -2.85 -1.53
H -2.47 -5.71 0.88
O 1.78 3.05 2.42
H 0.91 1.94 -1.63
H 0.08 -0.10 -1.27
H 3.52 1.24 -0.19
C 0.27 -2.39 -0.23
Cl -2.27 -5.54 -2.04
C 2.82 1.86 -0.72
C 1.01 3.82 -0.02
N 2.00 2.19 1.59
C -1.28 -4.32 -1.30
C 1.39 1.46 -0.78
H -1.45 0.21 0.53
H -0.27 1.04 1.52
H -0.85 -2.66 1.58
H -1.21 2.26 -1.12
H -0.45 3.56 1.54
C -0.72 -2.98 0.56
H 1.19 -2.44 -2.17

Rotational constants (GHz): 0.733, 0.126, 0.124

## Cc1cc(S[C@H]2CCCC[C@@]3([N+](=O)[O-])C[C@H]23)cnc1Cl, C14H17ClN2O2S

37
C14H17ClN2O2S
H -2.03 3.28 0.37
C -0.43 -2.77 2.45
H -0.92 -0.37 -1.46
C -1.32 3.08 -0.42
H -2.14 -2.90 1.12
C -0.84 3.21 -2.64
H 0.10 -0.14 3.32
C 0.77 2.23 -1.21
H 1.60 3.26 -4.15
H 1.81 -0.07 2.94
C 1.31 2.32 -3.67
H 1.72 1.76 -1.03
N -1.68 3.46 -1.65
C -0.73 -0.47 0.77
H -0.27 -3.77 2.88
N 0.69 -2.12 -0.55
C -1.05 -2.95 1.04
H 1.34 0.09 0.55
C 0.41 2.58 -2.50
H -1.45 -0.51 1.57
C -0.10 2.47 -0.14
C 0.91 -1.99 2.57
H 2.21 1.80 -3.34
O 1.20 -3.21 -0.38
C 0.52 0.21 1.25
H 1.62 -2.34 1.82
C -0.59 -1.84 0.14
C -1.37 -0.74 -0.55
H -1.15 -2.29 3.11
H 0.81 1.71 -4.41
C 0.85 -0.45 2.59
H -0.80 -3.91 0.62
H -2.45 -0.81 -0.55
Cl -1.35 3.69 -4.22
O 1.17 -1.25 -1.27
H 1.34 -2.28 3.53
S 0.28 2.00 1.51

Rotational constants (GHz): 0.557, 0.173, 0.155

## C=C[C@H](CC(C)=O)N/C=C/c1cccs1, C12H15NOS

30
C12H15NOS
C -1.23 3.26 1.33
H -0.51 -0.68 -1.32
H -0.66 -1.95 -3.34
H -1.97 -0.70 2.02
S -2.33 1.82 3.13
H -1.75 5.24 2.18
C -0.16 -2.77 -1.47
C 1.36 -1.14 -0.37
C 2.11 -0.54 -1.54
H -0.44 -3.79 -3.29
N -0.86 -1.62 0.53
H 1.88 -2.02 0.00
C -1.31 -0.48 1.18
H 1.39 -0.41 0.44
C -1.80 4.16 2.27
C -0.44 -2.84 -2.77
H -0.69 3.56 0.45
C -0.10 -1.48 -0.70
H 4.06 -0.06 -2.28
H 3.88 -1.71 -1.66
O 1.54 0.02 -2.44
C 3.61 -0.67 -1.50
H -1.51 -2.38 0.54
H 0.08 -3.67 -0.90
H -0.36 1.02 0.04
C -0.99 0.79 0.89
H -2.95 3.95 4.13
H 4.00 -0.38 -0.52
C -2.43 3.52 3.29
C -1.43 1.94 1.65

Rotational constants (GHz): 0.991, 0.234, 0.206

## C=C[C@H](CC(C)=O)N/C=C\c1cccs1, C12H15NOS

30
C12H15NOS
H 2.06 0.58 1.90
H -4.50 0.89 0.39
H -3.79 2.24 -0.47
H 0.97 0.59 -2.08
C 3.05 -1.56 -3.54
C 2.81 -0.14 0.08
C 2.67 -0.51 -1.31
C 1.83 0.32 0.88
H 3.79 -0.25 0.53
C -1.75 1.25 1.11
S 3.81 -1.62 -2.00
H -0.73 -2.21 3.71
H -4.16 0.73 -1.34
H -1.51 2.28 0.83
C -0.75 -0.84 2.10
C 1.96 -0.74 -3.53
H 1.35 -0.56 -4.39
N 0.52 0.56 0.51
C -0.54 -1.20 3.37
C -0.48 0.54 1.58
C 1.75 -0.14 -2.26
H 3.44 -2.14 -4.36
C -3.81 1.15 -0.41
H 0.20 0.04 -0.30
H -1.11 -1.56 1.38
C -2.44 0.62 -0.08
H -0.17 -0.49 4.09
O -1.93 -0.26 -0.74
H -0.07 1.14 2.40
H -2.47 1.31 1.93

Rotational constants (GHz): 0.856, 0.283, 0.233

## CC(=O)N[C@@H]1CC[C@@H](c2ccc(C)cc2)CC1, C15H21NO

38
C15H21NO
H -0.90 -1.60 -1.92
H 1.41 3.69 3.50
C 0.89 -1.79 -0.76
C 0.39 1.62 1.01
H 1.24 -2.37 0.10
C 1.03 3.39 2.54
C 1.07 -0.30 -0.49
H 1.31 6.37 1.07
H 1.13 1.30 2.99
H -0.00 4.69 -0.40
C -1.44 -1.68 0.16
C 0.24 3.95 0.35
H -1.15 -2.26 1.05
H -0.88 -6.06 -1.62
H -0.09 6.29 2.12
H 1.48 -2.09 -1.63
C 0.21 0.16 0.70
C 0.87 2.04 2.24
N -0.77 -3.54 -1.26
H 1.51 5.98 2.78
C -0.85 -5.57 -2.59
C 0.08 2.60 0.06
H -1.62 0.38 -0.41
C 0.72 4.37 1.60
H 0.78 0.27 -1.38
H -0.07 -6.02 -3.21
H 2.12 -0.07 -0.30
H -1.80 -5.72 -3.10
H -0.30 2.32 -0.91
H -1.86 0.10 1.30
H -2.49 -1.91 -0.05
O -0.29 -3.42 -3.47
H -0.97 -4.14 -0.49
C -0.60 -4.08 -2.50
C -1.26 -0.20 0.44
C 0.87 5.83 1.91
H 0.54 -0.41 1.58
C -0.57 -2.12 -1.01

Rotational constants (GHz): 1.818, 0.159, 0.155

## COC(=O)CC(=O)SCS, C5H8O3S2

18
C5H8O3S2
C 1.35 -3.05 0.50
H -1.91 -0.93 -0.21
H 1.76 -3.47 -0.41
C -0.27 -1.47 1.07
H 0.64 3.39 0.43
C -0.50 0.69 -0.12
S -1.50 1.62 -1.25
O -0.05 -1.66 2.24
C -0.30 2.91 -1.66
H 2.11 -2.52 1.06
S -0.06 4.18 -0.40
H -1.84 -0.07 1.34
C -1.25 -0.46 0.52
H 0.91 -3.82 1.13
O 0.33 -2.13 0.07
O 0.64 0.97 0.13
H 0.64 2.43 -1.90
H -0.69 3.40 -2.54

Rotational constants (GHz): 2.255, 0.421, 0.406